Conformers (calculated, gas phase, atoms numbered as in the SMILES, hydrogens last, machine-learned potential, ±0.4 kJ/mol)

C#CCC(=O)N[C@]1(C(=O)OC)CC[C@H](/C=N/O)C1:

conformer	shape	energy above the lowest (kJ/mol)
1	C2-C3-C4-O5 -180°; C3-C4-N6-C7 -180°; C4-N6-C7-C8 -179°; N6-C7-C8-O9 -4°; C7-C8-O10-C11 179°	0.00
2	C2-C3-C4-O5 -178°; C3-C4-N6-C7 -180°; C4-N6-C7-C8 176°; N6-C7-C8-O9 -2°; C7-C8-O10-C11 -180°	0.33
3	C2-C3-C4-O5 -178°; C3-C4-N6-C7 -177°; C4-N6-C7-C8 52°; N6-C7-C8-O9 -148°; C7-C8-O10-C11 -180°	4.38
4	C2-C3-C4-O5 178°; C3-C4-N6-C7 -179°; C4-N6-C7-C8 -176°; N6-C7-C8-O9 -3°; C7-C8-O10-C11 179°	4.77
5	C2-C3-C4-O5 39°; C3-C4-N6-C7 -176°; C4-N6-C7-C8 175°; N6-C7-C8-O9 -1°; C7-C8-O10-C11 -179°	12.01

C#CCC(=O)N[C@]1(C(=O)OC)CC[C@H](/C=N\O)C1:

conformer	shape	energy above the lowest (kJ/mol)
1	C2-C3-C4-O5 -179°; C3-C4-N6-C7 -179°; C4-N6-C7-C8 177°; N6-C7-C8-O9 -1°; C7-C8-O10-C11 -179°	0.00
2	C2-C3-C4-O5 179°; C3-C4-N6-C7 180°; C4-N6-C7-C8 -178°; N6-C7-C8-O9 -3°; C7-C8-O10-C11 180°	3.03
3	C2-C3-C4-O5 174°; C3-C4-N6-C7 -176°; C4-N6-C7-C8 55°; N6-C7-C8-O9 -155°; C7-C8-O10-C11 -179°	5.37
4	C2-C3-C4-O5 179°; C3-C4-N6-C7 175°; C4-N6-C7-C8 -56°; N6-C7-C8-O9 156°; C7-C8-O10-C11 180°	7.44

C#CCC(=O)Nc1c(N)cccc1/C=N/OC=O:

conformer	shape	energy above the lowest (kJ/mol)
1	C2-C3-C4-O5 -143°; C3-C4-N6-C7 -177°; C4-N6-C7-C8 -51°; C7-C8-N9-H23 49°; C12-C13-C14-N15 -153°; hydrogen bond N6-H···N15 2.01 Å; hydrogen bond N9-H···O5 1.88 Å	0.00
2	C2-C3-C4-O5 -20°; C3-C4-N6-C7 -173°; C4-N6-C7-C8 -52°; C7-C8-N9-H23 174°; C12-C13-C14-N15 -169°; hydrogen bond N6-H···N15 1.91 Å; hydrogen bond N9-H···O5 1.87 Å	1.87
3	C2-C3-C4-O5 -87°; C3-C4-N6-C7 -163°; C4-N6-C7-C8 -54°; C7-C8-N9-H23 173°; C12-C13-C14-N15 -165°; hydrogen bond N6-H···N15 1.89 Å; hydrogen bond N9-H···O5 1.87 Å	3.19
4	C2-C3-C4-O5 110°; C3-C4-N6-C7 -6°; C4-N6-C7-C8 -76°; C7-C8-N9-H23 -28°; C12-C13-C14-N15 -15°	19.23